Calculated isomers (gas phase, 298.15 K)

**C5H9N (±0.16 kcal/mol)**

isomer: relative enthalpy (kcal/mol)
C=CC/C=C\N: 0.0
C=CC/C=C/N: 0.9

**C2H6BNO3 (±0.17 kcal/mol)**

OB(O)[C@@H]1N[C@@H]1O: 0.0
OB(O)[C@@H]1N[C@H]1O: 0.6

**C11H15NO3 (±0.7 kcal/mol)**

CC(=O)C[C@@H](O)[C@H](O)c1ccc(N)cc1: 0.0
COC[C@@H](O)C(=O)Cc1ccc(N)cc1: 16.8
CN(C)c1cc(CCO)c(C=O)cc1O: 19.2

**C14H9ClO3 (±0.8 kcal/mol)**

O=C(c1ccccc1)c1ccc(C(=O)O)c(Cl)c1: 0.0
O=C(Oc1ccccc1)C(=O)c1ccc(Cl)cc1: 16.0
COc1oc(C(=O)C#Cc2ccccc2)cc1Cl: 79.6

**C14H20N2S (±0.3 kcal/mol)**

c1ccc(S[C@@]23CCN[C@@H]2CCCCN3)cc1: 0.0
c1ccc(S[C@@]23CCN[C@H]2CCCCN3)cc1: 4.0

**C11H12O2S (±0.6 kcal/mol)**

Cc1ccc(CC(=O)C(=O)CS)cc1: 0.0
O=C(Cc1cccs1)C(=O)CC1CC1: 27.3
C=C[C@@H](O/C=C\c1cccs1)C(C)=O: 35.0
C=C[C@@H](O/C=C\S)Oc1ccccc1: 37.8
CS(=O)(=O)CC#CCc1ccccc1: 38.8
C=C[C@@H](O/C=C\c1cccs1)[C@@H]1CO1: 64.0

**C13H11BrFN3O5 (±0.3 kcal/mol)**

CC(=O)c1c(F)cccc1/N=N/COC(=O)[C@@]1(Br)C[C@@H]1[N+](=O)[O-]: 0.0
CC(=O)c1c(F)cccc1/N=N/COC(=O)[C@@]1(Br)C[C@H]1[N+](=O)[O-]: 2.2

**C7H11NO2 (±0.2 kcal/mol)**

C#CCC/C(=N\CO)OC: 0.0
C#CCC/C(=N/CO)OC: 4.0